## Proton affinities (computed, gas phase, 298.15 K, machine-learned potential, ±3 kJ/mol)

### CC(F)(F)c1ccc(S(=O)(=O)NC2CCCCCC2)c(S)c1

ion formed: atom; proton affinity (kJ/mol)
CC(F)(F)c1ccc(S(=O)(=[OH+])NC2CCCCCC2)c(S)c1: O; 833

### CC(F)(F)c1cscn1

CC(F)(F)c1csc[nH+]1: N; 889

### CC(F)Oc1csnn1

CC(F)Oc1csn[nH+]1: N; 876
CC(F)Oc1cs[nH+]n1: N; 849
CC(F)[OH+]c1csnn1: O; 719

### CC(N(O)CO)C1(CO)CSCNC1B(O)O

CC([NH+](O)CO)C1(CO)CSCNC1B(O)O: N; 934

### CC(N)(C#Cc1cc(Br)nc2nc(S)ccc12)B(O)O

CC(N)(C#Cc1cc(Br)[nH+]c2nc(S)ccc12)B(O)O: N; 962
CC(N)(C#Cc1cc(Br)nc2[nH+]c(S)ccc12)B(O)O: N; 949
CC([NH3+])(C#Cc1cc(Br)nc2nc(S)ccc12)B(O)O: N; 861